Calculated geometry of C=C(N)/C=C\[Si](C)(C)C, C7H15NSi (isolated molecules, Å, at the energy minimum)

24
C=C(N)/C=C\[Si](C)(C)C
H -0.331 1.699 2.170
H -1.045 -2.540 1.377
C 2.034 -0.406 -0.301
C -0.813 0.668 -0.881
H -2.438 -0.300 -1.793
H -2.266 -3.679 -0.339
C -1.651 -0.373 -1.049
C -1.641 -1.651 -0.335
H -1.042 1.513 -1.528
N -0.909 -1.686 0.859
H 1.417 1.613 2.350
H -1.093 -0.886 1.445
C -2.261 -2.726 -0.850
H 0.723 3.371 -0.344
H 1.580 2.530 -1.635
H -2.747 -2.661 -1.811
Si 0.782 0.922 0.078
H 2.242 -0.446 -1.371
C 1.424 2.562 -0.555
H 0.466 0.141 2.441
C 0.549 1.100 1.931
H 1.668 -1.381 0.015
H 2.377 2.817 -0.090
H 2.974 -0.202 0.216

Rotational constants (GHz): 2.317, 0.798, 0.741